**Calculated tautomers (isolated molecules, 298.15 K, ±0.3 to 0.8 kcal/mol)**

tautomer A	tautomer B	ΔH (A to B) (kcal/mol)	ΔG (A to B) (kcal/mol)
CC=C1OC(C(=N)O)C=C1CN	CCc1oc(C(N)=O)cc1CN	-25.2	-26.0
CC=c1oc(=C(N)O)cc1CN	CCc1oc(C(N)=O)cc1CN	-32.2	-32.5
CCc1oc(C(=N)O)cc1CN	CCc1oc(C(N)=O)cc1CN	-11.7	-12.7
CC=C1OC(C(N)=O)C=C1CN	CCc1oc(C(N)=O)cc1CN	-12.4	-13.0
C=C(O)OC(CC)CCO	CCC(CCO)OC(C)=O	-30.7	-30.6
NCc1ncc(CO)[nH]1	NCc1nc(CO)c[nH]1	-1.0	-0.9
C=CC(OC(O)=CC(F)F)C(F)(F)F	C=CC(OC(=O)CC(F)F)C(F)(F)F	-24.7	-25.3
CS(=O)(=O)COC(=O)C1=CC=CC(=S)C1	CS(=O)(=O)COC(=O)c1cccc(S)c1	-24.9	-24.8
CN(C)CC=O	CN(C)C=CO	4.1	4.4
O=C(Cc1cc(O)ccc1CCS)C1C=CN=N1	O=C(Cc1cc(O)ccc1CCS)c1ccn[nH]1	-31.3	-30.4
O=C1C=CC(CCS)C(=CC(=O)c2ccn[nH]2)C1	O=C(Cc1cc(O)ccc1CCS)c1ccn[nH]1	-20.9	-20.4
O=C1C=CC(CCS)=C(CC(=O)c2ccn[nH]2)C1	O=C(Cc1cc(O)ccc1CCS)c1ccn[nH]1	-17.4	-16.4
O=C1CC=C(CCS)C(=CC(O)=C2C=CN=N2)C1	O=C(Cc1cc(O)ccc1CCS)c1ccn[nH]1	-45.7	-45.2
C=C(O)N=C1Cc2ccc(O)cc2O1	CC(=O)Nc1cc2ccc(O)cc2o1	-24.1	-24.9
CC(=O)N=C1CC2=C(CC(=O)C=C2)O1	CC(=O)Nc1cc2ccc(O)cc2o1	-23.8	-23.7
CC(O)=Nc1cc2ccc(O)cc2o1	CC(=O)Nc1cc2ccc(O)cc2o1	-7.3	-8.0
C=C(O)Nc1cc2c(o1)CC(=O)C=C2	CC(=O)Nc1cc2ccc(O)cc2o1	-38.9	-38.4
O=C(O)CC(O)=CC(F)(F)F	O=C(O)CC(=O)CC(F)(F)F	-8.6	-9.0
OC(O)=CC(O)=CC(F)(F)F	O=C(O)CC(=O)CC(F)(F)F	-23.8	-24.3
O=C(O)C=C(O)CC(F)(F)F	O=C(O)CC(=O)CC(F)(F)F	2.2	1.4
O=C(C=C(O)O)CC(F)(F)F	O=C(O)CC(=O)CC(F)(F)F	-4.7	-5.5
CCC=C(O)OCCN	CCCC(=O)OCCN	-24.8	-25.9
C=COC(C=CC=C(C)O)c1ccc(F)cc1	C=COC(C=CCC(C)=O)c1ccc(F)cc1	-5.2	-5.8
C=COC(C=CCC(=C)O)c1ccc(F)cc1	C=COC(C=CCC(C)=O)c1ccc(F)cc1	-11.4	-12.3
C=COC(CC=CC(=C)O)c1ccc(F)cc1	C=COC(C=CCC(C)=O)c1ccc(F)cc1	-6.7	-7.6
C=COC(CC=CC(C)=O)c1ccc(F)cc1	C=COC(C=CCC(C)=O)c1ccc(F)cc1	3.3	2.7
O=CCNS(=O)(=O)C1=CC=CC(=S)C1	O=CCNS(=O)(=O)c1cccc(S)c1	-23.5	-23.8
O=S(=O)(NC=CO)C1=CC=CC(=S)C1	O=CCNS(=O)(=O)c1cccc(S)c1	-28.3	-28.8
O=S(=O)(NC=CO)c1cccc(S)c1	O=CCNS(=O)(=O)c1cccc(S)c1	-6.5	-6.0